**Bonds broken and formed (calculated, gas phase, 298.15 K, bond dissociation enthalpies in kcal/mol, from a machine-learned potential, ±0.5 kcal/mol)**

CC(=O)ONCCO + hydrogen ([H][H]) → O=CONCCO + methane (C): ΔH -4.8 kcal/mol
  broken: C-C in CC(=O)ONCCO 95.2, H-H in hydrogen ([H][H]) 104.1
  formed: C-H in O=CONCCO 99.4, C-H in methane (C) 104.7